# Tautomers, computed (isolated molecules, 298.15 K, machine-learned potential, ±1.2 kJ/mol)

| tautomer A | tautomer B | ΔH (A to B) (kJ/mol) | ΔG (A to B) (kJ/mol) |
| --- | --- | --- | --- |
| CC#CC=CS | CC#CCC=S | 29.6 | 28.7 |
| C=CCN=CC | C=CCNC=C | 19.8 | 21.7 |
| ON=c1ccs[nH]1 | ONc1ccsn1 | -40.3 | -40.3 |
| C=CC(O)=CC | C=CC(=O)CC | -35.6 | -34.5 |